Isomers, calculated (gas phase, 298.15 K):

C7H15NOSi (±0.8 kJ/mol):

isomer: relative enthalpy (kJ/mol)
CO/N=C/C=C/[Si](C)(C)C: 0
CO/N=C\C=C\[Si](C)(C)C: 4
CO/N=C/C=C\[Si](C)(C)C: 8
CO/N=C\C=C/[Si](C)(C)C: 14

C6H8F3N3O2S (±3 kJ/mol):

NS(=O)(=O)CNc1ccn(C(F)(F)F)c1: 0
NS(=O)(=O)CCn1ncc(C(F)F)c1F: 65
CN(C)[C@@](O)(SC(F)(F)F)c1nnco1: 113

C15H20F3N3O (±1.3 kJ/mol):

C[C@H](C#C[C@@H]1CNC[C@H]([C@@H](C)CC(F)(F)F)C1)c1conn1: 0
C[C@@H](C#C[C@H]1CNC[C@H]([C@@H](C)CC(F)(F)F)C1)c1conn1: 1
C[C@@H](C#C[C@@H]1CNC[C@H]([C@@H](C)CC(F)(F)F)C1)c1conn1: 2
C[C@H](C#C[C@@H]1CNC[C@@H]([C@@H](C)CC(F)(F)F)C1)c1conn1: 23